## Conformers (computed, gas phase, atoms numbered as in the SMILES, hydrogens last, ±0.4 kJ/mol)

### C1C[C@H]2C[C@H]3CC[C@@H]3[C@H]2CN1

conformer: shape, relative energy (kJ/mol)
1: C4 on C3 equatorial; C8 on C9 axial, 0.00
2: C4 on C3 equatorial; C8 on C9 axial, 3.21
3: differs in other angles, 6.34
4: differs in other angles, 7.07
5: differs in other angles, 14.37

### C1C[C@H]2C[C@H]3CC[C@H]3C[C@H]2N1

1: differs in other angles, 0.00
2: differs in other angles, 14.43